# Isomers (calculated, isolated molecules, 298.15 K, ±0.2 kcal/mol)

## C7H9F3N2

isomer: enthalpy above the lowest of these (kcal/mol)
- C[C@@H]1[C@H](C#N)NC[C@H]1C(F)(F)F: 0.0
- C[C@H]1[C@H](C#N)NC[C@@H]1C(F)(F)F: 0.6
- C[C@@H]1[C@@H](C#N)NC[C@@H]1C(F)(F)F: 2.6
- C[C@@H]1[C@H](C#N)NC[C@@H]1C(F)(F)F: 2.9

## C10H16F4NO2PS

- CC(=O)[C@@H]1N[C@@H](F)S[C@](C)(P(C)C)[C@@H]1OC(F)(F)F: 0.0
- CC(=O)[C@@H]1N[C@H](F)S[C@@](C)(P(C)C)[C@H]1OC(F)(F)F: 0.7
- CC(=O)[C@@H]1N[C@@H](F)S[C@@](C)(P(C)C)[C@H]1OC(F)(F)F: 1.5
- CC(=O)[C@@H]1N[C@H](F)S[C@](C)(P(C)C)[C@@H]1OC(F)(F)F: 3.7

## C9H17NS

- C1CS[C@@H]2CCCNC[C@@H]2C1: 0.0
- C1CS[C@@H]2CCCNC[C@H]2C1: 0.5

## C14H30N4O2S

- CNC[C@@H](C)[C@@H]1CO[C@H]2SCN[C@H](NN)[C@@H]2C[C@H](OC)C1: 0.0
- CNC[C@@H](C)[C@@H]1CO[C@H]2SCN[C@H](NN)[C@H]2C[C@@H](OC)C1: 1.0
- CNC[C@@H](C)[C@@H]1CO[C@H]2SCN[C@H](NN)[C@@H]2C[C@@H](OC)C1: 1.3
- CNC[C@@H](C)[C@@H]1CO[C@@H]2SCN[C@@H](NN)[C@H]2C[C@H](OC)C1: 2.6

## C11H11F3N2O2

- O=Cc1cnncc1C[C@@H]1CC[C@H]1OC(F)(F)F: 0.0
- O=Cc1cnncc1C[C@@H]1CC[C@@H]1OC(F)(F)F: 1.9

## C10H17NOSi

- C[Si](C)(C)[C@@H]1CC[C@@H](CC#N)C1=O: 0.0
- C[Si](C)(C)[C@@H]1CC[C@H](CC#N)C1=O: 1.6

## C11H12O2S

- Cc1ccc(/C=C/C(=O)OCS)cc1: 0.0
- Cc1ccc(/C=C\C(=O)OCS)cc1: 5.3

## C11H11F3O

- Cc1ccc(/C=C/OCC(F)(F)F)cc1: 0.0
- Cc1ccc(/C=C\OCC(F)(F)F)cc1: 0.4